**Proton affinities, computed (gas phase, 298.15 K, ±1.9 kJ/mol)**

CC(=O)NC1CC1C

| ion formed | atom | proton affinity (kJ/mol) |
| --- | --- | --- |
| CC(=[OH+])NC1CC1C | O | 908.5 |

CP(C)CS(=O)(=O)O

| ion formed | atom | proton affinity (kJ/mol) |
| --- | --- | --- |
| C[PH+](C)CS(=O)(=O)O | P | 911.2 |
| CP(C)CS(=O)(O)=[OH+] | O | 792.8 |

COCc1ncno1

| ion formed | atom | proton affinity (kJ/mol) |
| --- | --- | --- |
| COCc1[nH+]cno1 | N | 867.6 |
| COCc1nc[nH+]o1 | N | 821.9 |
| C[OH+]Cc1ncno1 | O | 789.4 |

C#CCC(C)C=O

| ion formed | atom | proton affinity (kJ/mol) |
| --- | --- | --- |
| C#CCC(C)C=[OH+] | O | 817.7 |

O=CC=CC=CO

| ion formed | atom | proton affinity (kJ/mol) |
| --- | --- | --- |
| OC=CC=CC=[OH+] | O | 887.7 |

C=CC1CCOC1

| ion formed | atom | proton affinity (kJ/mol) |
| --- | --- | --- |
| C=CC1CC[OH+]C1 | O | 827.8 |

C=CCC(C=O)CSC

| ion formed | atom | proton affinity (kJ/mol) |
| --- | --- | --- |
| C=CCC(C=O)C[SH+]C | S | 857.7 |
| C=CCC(C=[OH+])CSC | O | 849.5 |